## Heats of reaction (computed, isolated molecules, 298.15 K, machine-learned potential, ±0.7 kcal/mol)

reaction,type,reaction enthalpy (kcal/mol),ΔG (kcal/mol)
Cc1ccc(CN=C=S)cc1 + ClCl (chlorine) → Cc1ccc(CN=C=S)cc1Cl + Cl (hydrogen chloride),chlorination of the aromatic ring,-29.9,-28.5
FC(F)(F)OCN=C=S + ClCl (chlorine) → FC(F)(F)OC(Cl)N=C=S + Cl (hydrogen chloride),chlorination of a saturated carbon,-25.3,-24.6